Calculated conformers (gas phase, atoms numbered as in the SMILES, hydrogens last, machine-learned potential, ±0.4 kJ/mol)

**CC(=O)N[C@H]1CC[C@H]2[C@H]1[C@@H](S(=O)(=O)c1ccoc1)CC[C@H]2O**

| conformer | shape | energy above the lowest (kJ/mol) |
| --- | --- | --- |
| 1 | C1-C2-N4-C5 179°; C2-N4-C5-C6 -32°; C9-C10-S11-O12 -58°; C10-S11-C14-C15 80°; C20-C21-O22-H43 -177°; C7 on C8 equatorial; C5 on C9 equatorial; S11 on C10 equatorial; O22 on C21 axial; hydrogen bond N4-H···O12 2.19 Å | 0.00 |
| 2 | C1-C2-N4-C5 179°; C2-N4-C5-C6 -33°; C9-C10-S11-O12 61°; C10-S11-C14-C15 75°; C20-C21-O22-H43 -179°; C7 on C8 equatorial; C5 on C9 equatorial; S11 on C10 equatorial; O22 on C21 axial; hydrogen bond N4-H···O13 2.17 Å | 0.92 |
| 3 | C1-C2-N4-C5 -179°; C2-N4-C5-C6 -33°; C9-C10-S11-O12 59°; C10-S11-C14-C15 -86°; C20-C21-O22-H43 -179°; C7 on C8 equatorial; C5 on C9 equatorial; S11 on C10 equatorial; O22 on C21 axial; hydrogen bond N4-H···O13 2.19 Å | 1.71 |
| 4 | C1-C2-N4-C5 178°; C2-N4-C5-C6 -33°; C9-C10-S11-O12 -72°; C10-S11-C14-C15 -87°; C20-C21-O22-H43 64°; C7 on C8 equatorial; C5 on C9 equatorial; S11 on C10 equatorial; O22 on C21 axial; hydrogen bond N4-H···O12 2.20 Å | 7.12 |
| 5 | C1-C2-N4-C5 166°; C2-N4-C5-C6 64°; C9-C10-S11-O12 -61°; C10-S11-C14-C15 -85°; C20-C21-O22-H43 -173°; C7 on C8 equatorial; C5 on C9 equatorial; S11 on C10 equatorial; O22 on C21 axial; hydrogen bond N4-H···O12 2.15 Å | 13.03 |

**CC(=O)N[C@H]1CC[C@H]2[C@@H]1[C@H](S(=O)(=O)c1ccoc1)CC[C@@H]2O**

| conformer | shape | energy above the lowest (kJ/mol) |
| --- | --- | --- |
| 1 | C1-C2-N4-C5 -174°; C2-N4-C5-C6 -66°; C9-C10-S11-O12 -71°; C10-S11-C14-C15 -76°; C20-C21-O22-H43 -168°; C7 on C8 axial; C5 on C9 equatorial; S11 on C10 equatorial; O22 on C21 axial | 0.00 |
| 2 | C1-C2-N4-C5 -178°; C2-N4-C5-C6 148°; C9-C10-S11-O12 -69°; C10-S11-C14-C15 -72°; C20-C21-O22-H43 -178°; C7 on C8 equatorial; C5 on C9 axial; S11 on C10 axial; O22 on C21 equatorial | 1.32 |
| 3 | C1-C2-N4-C5 -176°; C2-N4-C5-C6 146°; C9-C10-S11-O12 -48°; C10-S11-C14-C15 -92°; C20-C21-O22-H43 56°; C7 on C8 equatorial; C5 on C9 axial; S11 on C10 axial; O22 on C21 equatorial | 1.91 |
| 4 | C1-C2-N4-C5 172°; C2-N4-C5-C6 156°; C9-C10-S11-O12 46°; C10-S11-C14-C15 -65°; C20-C21-O22-H43 173° | 4.02 |
| 5 | C1-C2-N4-C5 171°; C2-N4-C5-C6 158°; C9-C10-S11-O12 49°; C10-S11-C14-C15 -62°; C20-C21-O22-H43 58° | 4.28 |